Bond dissociation enthalpies (computed, isolated molecules, 298.15 K, some bonds left out, ±0.4 kcal/mol):

C#CCC=CC=CCO:

| bond | radicals formed | bond dissociation enthalpy (kcal/mol) |
| --- | --- | --- |
| C-O | C#CCC=CC=C[CH2] + hydroxyl radical, [OH] | 74.1 |
| C-H | C#C[CH]C=CC=CCO + hydrogen atom, [H] | 74.8 |
| C-H | C#CCC=CC=C[CH]O + hydrogen atom, [H] | 77.3 |
| C-C | C#C[CH2] + [CH]=CC=CCO | 90.6 |
| C-C | [CH]=CC=CCC#C + [CH2]O | 98.7 |
| C-H | C#CCC=[C]C=CCO + hydrogen atom, [H] | 103.3 |
| C-H | C#CCC=C[C]=CCO + hydrogen atom, [H] | 103.3 |
| C-C | [C]#C + [CH2]C=CC=CCO | 104.8 |
| O-H | C#CCC=CC=CC[O] + hydrogen atom, [H] | 105.8 |
| C-H | C#CC[C]=CC=CCO + hydrogen atom, [H] | 110.3 |
| C-H | C#CCC=CC=[C]CO + hydrogen atom, [H] | 110.5 |
| C-C | [CH]=CCC#C + [CH]=CCO | 117.9 |
| C-H | [C]#CCC=CC=CCO + hydrogen atom, [H] | 133.5 |

C=Cc1nnc[nH]1:

| bond | radicals formed | bond dissociation enthalpy (kcal/mol) |
| --- | --- | --- |
| N-H | C=CC1=NN=C[N]1 + hydrogen atom, [H] | 95.5 |
| C-H | C=[C]c1nnc[nH]1 + hydrogen atom, [H] | 107.9 |
| C-H | [CH]=Cc1nnc[nH]1 + hydrogen atom, [H] | 110.8 |
| C-H | C=Cc1nn[c][nH]1 + hydrogen atom, [H] | 118.5 |
| C-C | vinyl radical, [CH]=C + [c]1nnc[nH]1 | 124.2 |

CNC(=O)CSC:

| bond | radicals formed | bond dissociation enthalpy (kcal/mol) |
| --- | --- | --- |
| C-S | [CH2]C(=O)NC + C[S] | 71.0 |
| C-S | CNC(=O)C[S] + methyl radical, [CH3] | 74.4 |
| C-C | CN[C]=O + [CH2]SC | 81.4 |
| C-H | CNC(=O)[CH]SC + hydrogen atom, [H] | 89.5 |
| C-H | [CH2]NC(=O)CSC + hydrogen atom, [H] | 93.5 |
| C-H | [CH2]SCC(=O)NC + hydrogen atom, [H] | 94.7 |
| C-N | methyl radical, [CH3] + CSCC([NH])=O | 96.2 |
| C-N | C[NH] + CSC[C]=O | 98.3 |
| N-H | C[N]C(=O)CSC + hydrogen atom, [H] | 108.2 |

COc1csc(C=O)n1:

| bond | radicals formed | bond dissociation enthalpy (kcal/mol) |
| --- | --- | --- |
| C-O | methyl radical, [CH3] + [O]c1csc(C=O)n1 | 64.3 |
| C-H | COc1csc([C]=O)n1 + hydrogen atom, [H] | 92.4 |
| C-H | [CH2]Oc1csc(C=O)n1 + hydrogen atom, [H] | 98.6 |
| C-C | COc1cs[c]n1 + formyl radical, [CH]=O | 98.7 |
| C-O | methoxy radical, C[O] + O=Cc1n[c]cs1 | 105.6 |
| C-H | COc1[c]sc(C=O)n1 + hydrogen atom, [H] | 119.7 |

COOC[N+](=O)[O-]:

| bond | radicals formed | bond dissociation enthalpy (kcal/mol) |
| --- | --- | --- |
| O-O | methoxy radical, C[O] + [O]C[N+](=O)[O-] | 39.9 |
| C-O | CO[O] + [CH2][N+](=O)[O-] | 69.4 |
| C-O | methyl radical, [CH3] + [O]OC[N+](=O)[O-] | 74.4 |

N#CC(O)(CF)CBr:

| bond | radicals formed | bond dissociation enthalpy (kcal/mol) |
| --- | --- | --- |
| C-Br | [CH2]C(O)(C#N)CF + bromine atom, [Br] | 70.3 |
| C-C | N#C[C](O)CBr + [CH2]F | 76.8 |
| C-C | N#C[C](O)CF + [CH2]Br | 76.9 |
| C-O | N#C[C](CF)CBr + hydroxyl radical, [OH] | 84.6 |
| C-H | N#CC(O)([CH]Br)CF + hydrogen atom, [H] | 100.7 |
| C-H | N#CC(O)([CH]F)CBr + hydrogen atom, [H] | 101.9 |
| C-C | [C]#N + O[C](CF)CBr | 105.1 |
| O-H | N#CC([O])(CF)CBr + hydrogen atom, [H] | 110.6 |
| C-F | [CH2]C(O)(C#N)CBr + fluorine atom, [F] | 111.6 |